# Computed bonds broken and formed (isolated molecules, 298.15 K, bond dissociation enthalpies in kcal/mol, ±0.5 kcal/mol)

COC1CC(=O)N(N)C1 + Cl → NN1CC(OCCl)CC1=O + [H][H]; broken C-H in COC1CC(=O)N(N)C1 95.9, Cl-H in Cl 103.0; formed C-Cl in NN1CC(OCCl)CC1=O 82.8, H-H in [H][H] 104.1; ΔH 198.9 - 186.9 = 12.0 kcal/mol